**Computed conformers (isolated molecules, atoms numbered as in the SMILES, hydrogens last, from a machine-learned potential, ±0.1 kcal/mol)**

**NNC[C@@H]1CCSC[C@H](C(=O)N[C@H]2CC[C@H](NC(F)(F)F)C2)C1**

conformer	shape	energy above the lowest (kcal/mol)
1	H24-N1-N2-C3 30°; N1-N2-C3-C4 -172°; N2-C3-C4-C5 -56°; C8-C9-C10-O11 -55°; C9-C10-N12-C13 -180°	0.00
2	H24-N1-N2-C3 -32°; N1-N2-C3-C4 180°; N2-C3-C4-C5 63°; C8-C9-C10-O11 141°; C9-C10-N12-C13 -176°	0.04
3	H24-N1-N2-C3 86°; N1-N2-C3-C4 -77°; N2-C3-C4-C5 -62°; C8-C9-C10-O11 158°; C9-C10-N12-C13 -178°	0.85
4	H24-N1-N2-C3 -148°; N1-N2-C3-C4 -71°; N2-C3-C4-C5 70°; C8-C9-C10-O11 115°; C9-C10-N12-C13 171°	0.91
5	H24-N1-N2-C3 85°; N1-N2-C3-C4 179°; N2-C3-C4-C5 -58°; C8-C9-C10-O11 71°; C9-C10-N12-C13 178°	1.03

**NNC[C@@H]1CNC[C@@](O)(CC(=O)c2cccnc2)C1**

conformer	shape	energy above the lowest (kcal/mol)
1	H20-N1-N2-C3 156°; N1-N2-C3-C4 -75°; N2-C3-C4-C5 -71°; C7-C8-O9-H31 177°; C7-C8-C10-C11 -172°; C3 on C4 axial; O9 on C8 axial; C10 on C8 equatorial; hydrogen bond O9-H···O12 2.01 Å	0.00
2	H20-N1-N2-C3 -86°; N1-N2-C3-C4 71°; N2-C3-C4-C5 156°; C7-C8-O9-H31 -128°; C7-C8-C10-C11 54°; C3 on C4 axial; O9 on C8 axial; C10 on C8 equatorial	1.39
3	H20-N1-N2-C3 -89°; N1-N2-C3-C4 57°; N2-C3-C4-C5 -179°; C7-C8-O9-H31 -51°; C7-C8-C10-C11 -44°; C3 on C4 equatorial; O9 on C8 equatorial; C10 on C8 axial	3.12
4	H20-N1-N2-C3 -29°; N1-N2-C3-C4 -73°; N2-C3-C4-C5 -57°; C7-C8-O9-H31 -45°; C7-C8-C10-C11 67°; hydrogen bond O9-H···N6 2.24 Å	5.16
5	H20-N1-N2-C3 178°; N1-N2-C3-C4 178°; N2-C3-C4-C5 -63°; C7-C8-O9-H31 -54°; C7-C8-C10-C11 -46°; C3 on C4 equatorial; O9 on C8 equatorial; C10 on C8 axial	5.22

**NNC[C@@H]1CNC[C@](O)(CC(=O)c2cccnc2)C1**

conformer	shape	energy above the lowest (kcal/mol)
1	H20-N1-N2-C3 32°; N1-N2-C3-C4 -180°; N2-C3-C4-C5 63°; C7-C8-O9-H31 -68°; C7-C8-C10-C11 68°; C3 on C4 equatorial; O9 on C8 axial; C10 on C8 equatorial; hydrogen bond O9-H···O12 1.98 Å	0.00
2	H20-N1-N2-C3 -86°; N1-N2-C3-C4 98°; N2-C3-C4-C5 70°; C7-C8-O9-H31 -67°; C7-C8-C10-C11 67°; C3 on C4 equatorial; O9 on C8 axial; C10 on C8 equatorial; hydrogen bond O9-H···O12 1.99 Å	1.12
3	H20-N1-N2-C3 -159°; N1-N2-C3-C4 173°; N2-C3-C4-C5 62°; C7-C8-O9-H31 -85°; C7-C8-C10-C11 58°; C3 on C4 equatorial; O9 on C8 axial; C10 on C8 equatorial; hydrogen bond O9-H···O12 1.97 Å	1.83
4	H20-N1-N2-C3 30°; N1-N2-C3-C4 76°; N2-C3-C4-C5 -176°; C7-C8-O9-H31 172°; C7-C8-C10-C11 -71°; C3 on C4 equatorial; O9 on C8 axial; C10 on C8 equatorial	3.25
5	H20-N1-N2-C3 30°; N1-N2-C3-C4 -175°; N2-C3-C4-C5 -65°; C7-C8-O9-H31 165°; C7-C8-C10-C11 -62°; C3 on C4 equatorial; O9 on C8 axial; C10 on C8 equatorial	3.83

**NNC[C@@H]1Cc2c(Br)c(O)cc(C(N)=O)c21**

conformer	shape	energy above the lowest (kcal/mol)
1	H17-N1-N2-C3 87°; N1-N2-C3-C4 75°; N2-C3-C4-C5 -179°; C7-C9-O10-H25 0°; C11-C12-C13-N14 -171°	0.00
2	H17-N1-N2-C3 -34°; N1-N2-C3-C4 177°; N2-C3-C4-C5 58°; C7-C9-O10-H25 -1°; C11-C12-C13-N14 23°	2.15
3	H17-N1-N2-C3 89°; N1-N2-C3-C4 -78°; N2-C3-C4-C5 -69°; C7-C9-O10-H25 0°; C11-C12-C13-N14 15°	2.65
4	H17-N1-N2-C3 -84°; N1-N2-C3-C4 -174°; N2-C3-C4-C5 -177°; C7-C9-O10-H25 179°; C11-C12-C13-N14 -171°	2.75
5	H17-N1-N2-C3 -180°; N1-N2-C3-C4 -179°; N2-C3-C4-C5 -178°; C7-C9-O10-H25 1°; C11-C12-C13-N14 -169°	2.85

**NNCN(/C=N/c1cnco1)c1nnc2oncc2c1[C@@H](N)F**

conformer	shape	energy above the lowest (kcal/mol)
1	H24-N1-N2-C3 90°; N1-N2-C3-N4 -53°; N2-C3-N4-C5 93°; C3-N4-C5-N6 -172°; C5-N6-C7-C8 -178°	0.00
2	H24-N1-N2-C3 151°; N1-N2-C3-N4 58°; N2-C3-N4-C5 -106°; C3-N4-C5-N6 -174°; C5-N6-C7-C8 178°	1.09
3	H24-N1-N2-C3 155°; N1-N2-C3-N4 58°; N2-C3-N4-C5 69°; C3-N4-C5-N6 2°; C5-N6-C7-C8 179°	3.10
4	H24-N1-N2-C3 152°; N1-N2-C3-N4 -176°; N2-C3-N4-C5 68°; C3-N4-C5-N6 -163°; C5-N6-C7-C8 37°; hydrogen bond N22-H···N6 2.24 Å	4.80

**NNCN(CC(F)F)[C@@H]1Nc2[nH]ccc2C[C@H](F)S1**

conformer	shape	energy above the lowest (kcal/mol)
1	H20-N1-N2-C3 -161°; N1-N2-C3-N4 -57°; N2-C3-N4-C5 -80°; C3-N4-C5-C6 154°; N4-C5-C6-F7 -169°	0.00
2	H20-N1-N2-C3 100°; N1-N2-C3-N4 -56°; N2-C3-N4-C5 116°; C3-N4-C5-C6 -77°; N4-C5-C6-F7 -68°	0.01
3	H20-N1-N2-C3 -85°; N1-N2-C3-N4 -53°; N2-C3-N4-C5 -104°; C3-N4-C5-C6 81°; N4-C5-C6-F7 -70°	0.10
4	H20-N1-N2-C3 -77°; N1-N2-C3-N4 60°; N2-C3-N4-C5 -126°; C3-N4-C5-C6 162°; N4-C5-C6-F7 -54°	1.01
5	H20-N1-N2-C3 -86°; N1-N2-C3-N4 -170°; N2-C3-N4-C5 -60°; C3-N4-C5-C6 123°; N4-C5-C6-F7 -63°	1.36